Reaction energies (calculated, isolated molecules, 298.15 K, ±4 kJ/mol)

| reaction | heat of reaction (kJ/mol) |
| --- | --- |
| CC(C)(C)COC(=O)c1cccc(C(F)(F)F)c1 + chlorine, ClCl -> CC(C)(CCl)COC(=O)c1cccc(C(F)(F)F)c1 + hydrogen chloride, Cl | -119.5 |
| CC(C)(C)COC(=O)c1cccc(C(F)(F)F)c1 + water, O -> CC(C)(C)CO + O=C(O)c1cccc(C(F)(F)F)c1 | 23.4 |
| CC(C)(C)COC(=O)c1cccc(C(F)(F)F)c1 + methane, C -> CC(C)(C)COC=O + Cc1cccc(C(F)(F)F)c1 | 40.0 |
| CC(C)(C)COC(=O)c1cccc(C(F)(F)F)c1 + chlorine, ClCl -> CC(C)(C)C(Cl)OC(=O)c1cccc(C(F)(F)F)c1 + hydrogen chloride, Cl | -125.5 |